Bond lengths and angles, calculated (gas phase, atoms numbered as in the SMILES, hydrogens last)

C#C[C@@]1(S)CS[C@](S)(B(O)O)[C@H](F)C1

{"bond": "C1#C2", "length_angstrom": 1.205}
{"bond": "C2-C3", "length_angstrom": 1.463}
{"bond": "C3-S4", "length_angstrom": 1.837}
{"bond": "C3-C5", "length_angstrom": 1.532}
{"bond": "C5-S6", "length_angstrom": 1.808}
{"bond": "S6-C7", "length_angstrom": 1.829}
{"bond": "C7-S8", "length_angstrom": 1.822}
{"bond": "C7-B9", "length_angstrom": 1.600}
{"bond": "B9-O10", "length_angstrom": 1.356}
{"bond": "B9-O11", "length_angstrom": 1.362}
{"bond": "C7-C12", "length_angstrom": 1.526}
{"bond": "C12-F13", "length_angstrom": 1.392}
{"bond": "C12-C14", "length_angstrom": 1.521}
{"bond": "C14-C3", "length_angstrom": 1.534}

{"angle": "C1-C2-C3", "value_degrees": 179.1}
{"angle": "C2-C3-S4", "value_degrees": 105.2}
{"angle": "C2-C3-C5", "value_degrees": 111.2}
{"angle": "C2-C3-C14", "value_degrees": 111.3}
{"angle": "S4-C3-C5", "value_degrees": 108.9}
{"angle": "S4-C3-C14", "value_degrees": 109.7}
{"angle": "C5-C3-C14", "value_degrees": 110.4}
{"angle": "C3-C5-S6", "value_degrees": 112.7}
{"angle": "C5-S6-C7", "value_degrees": 100.1}
{"angle": "S6-C7-S8", "value_degrees": 105.7}
{"angle": "S6-C7-B9", "value_degrees": 105.8}
{"angle": "S6-C7-C12", "value_degrees": 109.3}
{"angle": "S8-C7-B9", "value_degrees": 107.9}
{"angle": "S8-C7-C12", "value_degrees": 109.8}

C#C[C@@]1(SC)[C@@H](C(F)F)OCN1C(=O)CC(C)=O

{"bond": "C1#C2", "length_angstrom": 1.205}
{"bond": "C2-C3", "length_angstrom": 1.467}
{"bond": "C3-S4", "length_angstrom": 1.829}
{"bond": "S4-C5", "length_angstrom": 1.800}
{"bond": "C3-C6", "length_angstrom": 1.556}
{"bond": "C6-C7", "length_angstrom": 1.512}
{"bond": "C7-F8", "length_angstrom": 1.353}
{"bond": "C7-F9", "length_angstrom": 1.352}
{"bond": "C6-O10", "length_angstrom": 1.405}
{"bond": "O10-C11", "length_angstrom": 1.407}
{"bond": "C11-N12", "length_angstrom": 1.460}
{"bond": "N12-C13", "length_angstrom": 1.371}
{"bond": "C13=O14", "length_angstrom": 1.216}
{"bond": "C13-C15", "length_angstrom": 1.507}
{"bond": "C15-C16", "length_angstrom": 1.521}
{"bond": "C16-C17", "length_angstrom": 1.503}
{"bond": "C16=O18", "length_angstrom": 1.210}
{"bond": "N12-C3", "length_angstrom": 1.459}

{"angle": "C1-C2-C3", "value_degrees": 179.6}
{"angle": "C2-C3-S4", "value_degrees": 105.8}
{"angle": "C2-C3-C6", "value_degrees": 111.9}
{"angle": "C2-C3-N12", "value_degrees": 112.5}
{"angle": "S4-C3-C6", "value_degrees": 112.5}
{"angle": "S4-C3-N12", "value_degrees": 115.0}
{"angle": "C6-C3-N12", "value_degrees": 99.3}
{"angle": "C3-S4-C5", "value_degrees": 100.9}
{"angle": "C3-C6-C7", "value_degrees": 115.9}
{"angle": "C3-C6-O10", "value_degrees": 104.6}
{"angle": "C7-C6-O10", "value_degrees": 107.5}
{"angle": "C6-C7-F8", "value_degrees": 108.5}
{"angle": "C6-C7-F9", "value_degrees": 109.7}
{"angle": "F8-C7-F9", "value_degrees": 107.6}

C#C[C@@]1(SC)C[C@@H](F)CC[C@]1(Cl)C(F)F

{"bond": "C1#C2", "length_angstrom": 1.204}
{"bond": "C2-C3", "length_angstrom": 1.457}
{"bond": "C3-S4", "length_angstrom": 1.853}
{"bond": "S4-C5", "length_angstrom": 1.802}
{"bond": "C3-C6", "length_angstrom": 1.545}
{"bond": "C6-C7", "length_angstrom": 1.513}
{"bond": "C7-F8", "length_angstrom": 1.391}
{"bond": "C7-C9", "length_angstrom": 1.508}
{"bond": "C9-C10", "length_angstrom": 1.523}
{"bond": "C10-C11", "length_angstrom": 1.532}
{"bond": "C11-Cl12", "length_angstrom": 1.793}
{"bond": "C11-C13", "length_angstrom": 1.527}
{"bond": "C13-F14", "length_angstrom": 1.350}
{"bond": "C13-F15", "length_angstrom": 1.354}
{"bond": "C11-C3", "length_angstrom": 1.562}

{"angle": "C1-C2-C3", "value_degrees": 176.6}
{"angle": "C2-C3-S4", "value_degrees": 109.4}
{"angle": "C2-C3-C6", "value_degrees": 107.7}
{"angle": "C2-C3-C11", "value_degrees": 113.3}
{"angle": "S4-C3-C6", "value_degrees": 106.2}
{"angle": "S4-C3-C11", "value_degrees": 110.5}
{"angle": "C6-C3-C11", "value_degrees": 109.4}
{"angle": "C3-S4-C5", "value_degrees": 104.1}
{"angle": "C3-C6-C7", "value_degrees": 112.6}
{"angle": "C6-C7-F8", "value_degrees": 107.8}
{"angle": "C6-C7-C9", "value_degrees": 111.0}
{"angle": "F8-C7-C9", "value_degrees": 109.4}
{"angle": "C7-C9-C10", "value_degrees": 109.9}
{"angle": "C9-C10-C11", "value_degrees": 113.4}

C#C[C@@]1(SC)C[C@H](F)CC[C@@]1(Cl)C(F)F

{"bond": "C1#C2", "length_angstrom": 1.205}
{"bond": "C2-C3", "length_angstrom": 1.463}
{"bond": "C3-S4", "length_angstrom": 1.844}
{"bond": "S4-C5", "length_angstrom": 1.799}
{"bond": "C3-C6", "length_angstrom": 1.541}
{"bond": "C6-C7", "length_angstrom": 1.516}
{"bond": "C7-F8", "length_angstrom": 1.392}
{"bond": "C7-C9", "length_angstrom": 1.511}
{"bond": "C9-C10", "length_angstrom": 1.525}
{"bond": "C10-C11", "length_angstrom": 1.527}
{"bond": "C11-Cl12", "length_angstrom": 1.798}
{"bond": "C11-C13", "length_angstrom": 1.535}
{"bond": "C13-F14", "length_angstrom": 1.354}
{"bond": "C13-F15", "length_angstrom": 1.355}
{"bond": "C11-C3", "length_angstrom": 1.560}

{"angle": "C1-C2-C3", "value_degrees": 175.1}
{"angle": "C2-C3-S4", "value_degrees": 109.6}
{"angle": "C2-C3-C6", "value_degrees": 108.6}
{"angle": "C2-C3-C11", "value_degrees": 110.7}
{"angle": "S4-C3-C6", "value_degrees": 109.9}
{"angle": "S4-C3-C11", "value_degrees": 108.7}
{"angle": "C6-C3-C11", "value_degrees": 109.3}
{"angle": "C3-S4-C5", "value_degrees": 101.2}
{"angle": "C3-C6-C7", "value_degrees": 111.4}
{"angle": "C6-C7-F8", "value_degrees": 108.1}
{"angle": "C6-C7-C9", "value_degrees": 111.4}
{"angle": "F8-C7-C9", "value_degrees": 109.2}
{"angle": "C7-C9-C10", "value_degrees": 110.6}
{"angle": "C9-C10-C11", "value_degrees": 112.7}

C#C[C@@]1(SC)CC[C@@H](C(C)(C)CNC(C)=O)N[C@H]2CCS[C@@H]21

{"bond": "C1#C2", "length_angstrom": 1.207}
{"bond": "C2-C3", "length_angstrom": 1.458}
{"bond": "C3-S4", "length_angstrom": 1.840}
{"bond": "S4-C5", "length_angstrom": 1.801}
{"bond": "C3-C6", "length_angstrom": 1.548}
{"bond": "C6-C7", "length_angstrom": 1.532}
{"bond": "C7-C8", "length_angstrom": 1.533}
{"bond": "C8-C9", "length_angstrom": 1.550}
{"bond": "C9-C10", "length_angstrom": 1.527}
{"bond": "C9-C11", "length_angstrom": 1.531}
{"bond": "C9-C12", "length_angstrom": 1.540}
{"bond": "C12-N13", "length_angstrom": 1.451}
{"bond": "N13-C14", "length_angstrom": 1.354}
{"bond": "C14-C15", "length_angstrom": 1.508}
{"bond": "C14=O16", "length_angstrom": 1.224}
{"bond": "C8-N17", "length_angstrom": 1.460}
{"bond": "N17-C18", "length_angstrom": 1.460}
{"bond": "C18-C19", "length_angstrom": 1.524}
{"bond": "C19-C20", "length_angstrom": 1.516}
{"bond": "C20-S21", "length_angstrom": 1.813}
{"bond": "S21-C22", "length_angstrom": 1.825}
{"bond": "C22-C3", "length_angstrom": 1.548}
{"bond": "C22-C18", "length_angstrom": 1.538}

{"angle": "C1-C2-C3", "value_degrees": 178.3}
{"angle": "C2-C3-S4", "value_degrees": 110.5}
{"angle": "C2-C3-C6", "value_degrees": 109.9}
{"angle": "C2-C3-C22", "value_degrees": 108.8}
{"angle": "S4-C3-C6", "value_degrees": 103.5}
{"angle": "S4-C3-C22", "value_degrees": 113.5}
{"angle": "C6-C3-C22", "value_degrees": 110.4}
{"angle": "C3-S4-C5", "value_degrees": 105.2}
{"angle": "C3-C6-C7", "value_degrees": 115.8}
{"angle": "C6-C7-C8", "value_degrees": 113.9}
{"angle": "C7-C8-C9", "value_degrees": 112.2}
{"angle": "C7-C8-N17", "value_degrees": 111.9}
{"angle": "C9-C8-N17", "value_degrees": 109.5}
{"angle": "C8-C9-C10", "value_degrees": 111.5}

C#C[C@@]1(SC)CC[C@H](C(C)(C)CNC(C)=O)N[C@@H]2CCS[C@@H]21

{"bond": "C1#C2", "length_angstrom": 1.207}
{"bond": "C2-C3", "length_angstrom": 1.464}
{"bond": "C3-S4", "length_angstrom": 1.839}
{"bond": "S4-C5", "length_angstrom": 1.799}
{"bond": "C3-C6", "length_angstrom": 1.539}
{"bond": "C6-C7", "length_angstrom": 1.526}
{"bond": "C7-C8", "length_angstrom": 1.535}
{"bond": "C8-C9", "length_angstrom": 1.547}
{"bond": "C9-C10", "length_angstrom": 1.531}
{"bond": "C9-C11", "length_angstrom": 1.529}
{"bond": "C9-C12", "length_angstrom": 1.540}
{"bond": "C12-N13", "length_angstrom": 1.450}
{"bond": "N13-C14", "length_angstrom": 1.359}
{"bond": "C14-C15", "length_angstrom": 1.509}
{"bond": "C14=O16", "length_angstrom": 1.220}
{"bond": "C8-N17", "length_angstrom": 1.466}
{"bond": "N17-C18", "length_angstrom": 1.457}
{"bond": "C18-C19", "length_angstrom": 1.523}
{"bond": "C19-C20", "length_angstrom": 1.524}
{"bond": "C20-S21", "length_angstrom": 1.822}
{"bond": "S21-C22", "length_angstrom": 1.830}
{"bond": "C22-C3", "length_angstrom": 1.543}
{"bond": "C22-C18", "length_angstrom": 1.535}

{"angle": "C1-C2-C3", "value_degrees": 177.9}
{"angle": "C2-C3-S4", "value_degrees": 108.0}
{"angle": "C2-C3-C6", "value_degrees": 112.5}
{"angle": "C2-C3-C22", "value_degrees": 108.8}
{"angle": "S4-C3-C6", "value_degrees": 104.0}
{"angle": "S4-C3-C22", "value_degrees": 109.8}
{"angle": "C6-C3-C22", "value_degrees": 113.4}
{"angle": "C3-S4-C5", "value_degrees": 101.9}
{"angle": "C3-C6-C7", "value_degrees": 115.9}
{"angle": "C6-C7-C8", "value_degrees": 115.0}
{"angle": "C7-C8-C9", "value_degrees": 113.4}
{"angle": "C7-C8-N17", "value_degrees": 110.8}
{"angle": "C9-C8-N17", "value_degrees": 111.1}
{"angle": "C8-C9-C10", "value_degrees": 109.3}